## Computed isomers (isolated molecules, 298.15 K)

### C13H15ClO2S (±0.3 kcal/mol)

isomer: enthalpy above the lowest of these (kcal/mol)
CS(=O)(=O)[C@@H]1CCC=C[C@H]1c1ccc(Cl)cc1: 0.0
CS(=O)(=O)[C@@H]1CCC=C[C@@H]1c1ccc(Cl)cc1: 0.7

### C7H13NO (±0.4 kcal/mol)

C=C(C)CCCC(N)=O: 0.0
CCC/C=C/CC(N)=O: 1.8
CC(=O)C(=N)CC(C)C: 11.1
C=C[C@@H]1CC[C@@H](N)CO1: 24.9
C=CC[C@@H]1C[N@@]1COC: 60.1
C=CC[N@@]1C[C@@H]1COC: 63.8

### C11H13NO2S (±0.2 kcal/mol)

C=C[C@@H](C[C@H](C=C)[N+](=O)[O-])c1cccs1: 0.0
C=C[C@H](C[C@H](C=C)[N+](=O)[O-])c1cccs1: 0.8

### C15H20N4O5 (±1 kcal/mol)

O=C(O[C@@H](/C=N\OCCO)C(=O)Nc1ccncc1)[C@@H]1CCNC1: 0.0
C#C[C@@]1([C@@H](O)OC(=O)[C@]2(N)CCC[C@@H]2C(=O)O)C[C@@H](C#N)[C@@H]1NN: 11.5
CC(=O)c1nncc(C[C@@]2(C(=O)OC/C=N/O)CCC[C@@H]2CO)n1: 17.7

### C5H10BrFOS (±0.19 kcal/mol)

C[S@@](=O)[C@@H](Br)CCCF: 0.0
C[S@@](=O)[C@H](Br)CCCF: 0.6

### C4H6BF2NO3 (±0.5 kcal/mol)

O=C1N[C@@H](C(F)F)[C@H]1B(O)O: 0.0
N#C[C@@](O)(CB(O)O)C(F)F: 7.0
O=C(CB(O)O)/N=C/C(F)F: 7.1

### C10H19O2PS (±0.2 kcal/mol)

CC(=O)[C@@H](O)[C@@]1(P(C)C)CCCCS1: 0.0
CC(=O)[C@@H](O)[C@]1(P(C)C)CCCCS1: 3.3

### C5H10N2 (±0.3 kcal/mol)

N#CCCCCN: 0.0
C=CCCC(=N)N: 6.6
CC[C@@H](C)C=[N+]=[N-]: 31.6
CC#C[C@@H](N)CN: 34.0
CN(C)C#CCN: 51.1